Vibrations, computed (gas phase, harmonic)

CC(=O)O/C=C/CCN, C6H11NO2:

Harmonic vibrations (cm^-1): 27, 55, 76, 96, 113, 163, 226, 280, 325, 332, 390, 500, 521, 599, 652, 819, 838, 876, 893, 930, 968, 1000, 1033, 1052, 1072, 1133, 1143, 1197, 1252, 1267, 1299, 1329, 1371, 1391, 1400, 1411, 1480, 1484, 1487, 1501, 1668, 1728, 1815, 3024, 3042, 3067, 3073, 3093, 3142, 3162, 3185, 3226, 3496, 3580
Zero-point energy: 106.2 kcal/mol
Entropy at 298.15 K (vibrations below 60 cm^-1 counted as 60): 431.5 J/(mol K)
Rotational constants (GHz): 4.040, 0.612, 0.593

CC(=O)O/C=C\CCN, C6H11NO2:

Harmonic vibrations (cm^-1): 28, 31, 71, 102, 127, 170, 233, 275, 305, 398, 412, 546, 598, 609, 656, 771, 829, 876, 893, 939, 961, 988, 1026, 1045, 1071, 1090, 1132, 1194, 1249, 1263, 1279, 1345, 1387, 1398, 1407, 1421, 1480, 1488, 1489, 1501, 1667, 1725, 1818, 3035, 3044, 3066, 3087, 3099, 3141, 3177, 3185, 3242, 3490, 3573
Zero-point energy: 106.4 kcal/mol
Entropy at 298.15 K (vibrations below 60 cm^-1 counted as 60): 427.5 J/(mol K)
Rotational constants (GHz): 3.091, 0.790, 0.714

CC(=O)O/C=C\Cc1ccc(Cl)cc1, C11H11ClO2:

Harmonic vibrations (cm^-1): 13, 19, 29, 76, 80, 113, 134, 196, 211, 283, 328, 377, 378, 413, 415, 480, 539, 593, 597, 642, 650, 680, 725, 774, 820, 842, 854, 912, 955, 961, 962, 982, 996, 1036, 1052, 1071, 1112, 1120, 1125, 1197, 1220, 1225, 1261, 1269, 1306, 1321, 1348, 1403, 1417, 1439, 1480, 1487, 1488, 1531, 1622, 1646, 1725, 1820, 3048, 3066, 3097, 3140, 3178, 3179, 3184, 3187, 3210, 3212, 3243
Zero-point energy: 122.2 kcal/mol
Entropy at 298.15 K (vibrations below 60 cm^-1 counted as 60): 497.5 J/(mol K)
Rotational constants (GHz): 1.588, 0.206, 0.194

CC(=O)OC/C=C/C(=O)O, C6H8O4:

Harmonic vibrations (cm^-1): 35, 50, 61, 81, 143, 167, 206, 230, 247, 408, 474, 559, 596, 606, 643, 680, 711, 853, 913, 966, 990, 994, 1030, 1045, 1075, 1125, 1164, 1273, 1274, 1283, 1317, 1396, 1405, 1427, 1481, 1488, 1496, 1721, 1802, 1807, 3049, 3068, 3086, 3142, 3172, 3184, 3230, 3775
Zero-point energy: 87.1 kcal/mol
Entropy at 298.15 K (vibrations below 60 cm^-1 counted as 60): 437.6 J/(mol K)
Rotational constants (GHz): 3.679, 0.501, 0.443

CC(=O)OC/C=C\C(=O)O, C6H8O4:

Harmonic vibrations (cm^-1): 22, 45, 69, 88, 96, 160, 290, 318, 346, 352, 456, 562, 588, 614, 650, 672, 746, 825, 859, 895, 977, 1004, 1046, 1063, 1074, 1091, 1173, 1236, 1275, 1303, 1340, 1383, 1414, 1459, 1463, 1481, 1488, 1695, 1788, 1801, 3067, 3093, 3142, 3154, 3182, 3183, 3219, 3776
Zero-point energy: 87.2 kcal/mol
Entropy at 298.15 K (vibrations below 60 cm^-1 counted as 60): 431.7 J/(mol K)
Rotational constants (GHz): 4.476, 0.535, 0.519

CC(=O)OC/C=C\C(C)C, C8H14O2:

Harmonic vibrations (cm^-1): 43, 53, 62, 80, 93, 182, 210, 230, 253, 316, 333, 370, 416, 429, 556, 582, 609, 672, 775, 838, 861, 932, 944, 976, 987, 1004, 1012, 1055, 1072, 1076, 1136, 1192, 1200, 1270, 1284, 1310, 1335, 1347, 1392, 1398, 1414, 1416, 1451, 1481, 1488, 1493, 1497, 1501, 1509, 1518, 1714, 1794, 3027, 3029, 3065, 3079, 3093, 3099, 3108, 3113, 3120, 3130, 3143, 3151, 3166, 3181
Zero-point energy: 131.0 kcal/mol
Entropy at 298.15 K (vibrations below 60 cm^-1 counted as 60): 454.6 J/(mol K)
Rotational constants (GHz): 2.383, 0.736, 0.628